Conformers (calculated, isolated molecules, atoms numbered as in the SMILES, hydrogens last, from a machine-learned potential, ±0.004 eV):

CSC(C)(C)[C@@H]1CO[C@@H]2SCC[C@]21C=O

conformer	shape	relative energy (eV)
1	C1-S2-C3-C4 62°; S2-C3-C6-C7 -57°; C12-C13-C14-O15 26°	0.000
2	C1-S2-C3-C4 52°; S2-C3-C6-C7 -68°; C12-C13-C14-O15 28°	0.016
3	C1-S2-C3-C4 -81°; S2-C3-C6-C7 49°; C12-C13-C14-O15 26°	0.024
4	C1-S2-C3-C4 -54°; S2-C3-C6-C7 -178°; C12-C13-C14-O15 21°	0.056
5	C1-S2-C3-C4 28°; S2-C3-C6-C7 52°; C12-C13-C14-O15 26°	0.061

CSC(C)(C)[C@@H]1CO[C@H]2SCC[C@@]21C=O

conformer	shape	relative energy (eV)
1	C1-S2-C3-C4 -64°; S2-C3-C6-C7 61°; C12-C13-C14-O15 -29°	0.000
2	C1-S2-C3-C4 171°; S2-C3-C6-C7 -56°; C12-C13-C14-O15 -29°	0.009
3	C1-S2-C3-C4 170°; S2-C3-C6-C7 178°; C12-C13-C14-O15 -33°	0.014
4	C1-S2-C3-C4 51°; S2-C3-C6-C7 -61°; C12-C13-C14-O15 -27°	0.045

CSC(C)(C)[C@@H]1CO[C@H]2SCC[C@]21C=O

conformer	shape	relative energy (eV)
1	C1-S2-C3-C4 -74°; S2-C3-C6-C7 170°; C12-C13-C14-O15 12°	0.000
2	C1-S2-C3-C4 -173°; S2-C3-C6-C7 178°; C12-C13-C14-O15 -129°	0.032
3	C1-S2-C3-C4 -76°; S2-C3-C6-C7 66°; C12-C13-C14-O15 35°	0.063
4	C1-S2-C3-C4 161°; S2-C3-C6-C7 67°; C12-C13-C14-O15 12°	0.076
5	C1-S2-C3-C4 -50°; S2-C3-C6-C7 -174°; C12-C13-C14-O15 9°	0.099

C=C[C@@H]1CC[C@H](NC(=O)c2cnc(S(C)(=O)=O)nc2)C1

conformer	shape	relative energy (eV)
1	C1-C2-C3-C4 -122°; C5-C6-N7-C8 76°; C6-N7-C8-O9 -2°; N7-C8-C10-C11 22°; N12-C13-S14-C15 -179°	0.000
2	C1-C2-C3-C4 -121°; C5-C6-N7-C8 81°; C6-N7-C8-O9 2°; N7-C8-C10-C11 -22°; N12-C13-S14-C15 179°	0.001
3	C1-C2-C3-C4 -122°; C5-C6-N7-C8 75°; C6-N7-C8-O9 2°; N7-C8-C10-C11 -25°; N12-C13-S14-C15 2°	0.022
4	C1-C2-C3-C4 -5°; C5-C6-N7-C8 75°; C6-N7-C8-O9 -3°; N7-C8-C10-C11 23°; N12-C13-S14-C15 179°	0.032

NCC/C=C/S

conformer	shape	relative energy (eV)
1	H7-N1-C2-C3 178°; N1-C2-C3-C4 -66°; C2-C3-C4-C5 112°; C4-C5-S6-H15 1°	0.000
2	H7-N1-C2-C3 178°; N1-C2-C3-C4 -65°; C2-C3-C4-C5 112°; C4-C5-S6-H15 178°	0.010
3	H7-N1-C2-C3 53°; N1-C2-C3-C4 -63°; C2-C3-C4-C5 113°; C4-C5-S6-H15 2°	0.010
4	H7-N1-C2-C3 -70°; N1-C2-C3-C4 -64°; C2-C3-C4-C5 -124°; C4-C5-S6-H15 0°	0.037
5	H7-N1-C2-C3 -178°; N1-C2-C3-C4 176°; C2-C3-C4-C5 116°; C4-C5-S6-H15 -1°	0.040

15
NCC/C=C/S conformer 1, 0.000 eV
N -1.88 0.30 0.51
C -1.06 -0.82 0.95
C 0.41 -0.41 0.98
C 0.92 -0.12 -0.40
C 1.27 1.10 -0.81
S 1.85 1.56 -2.40
H -2.85 0.04 0.45
H -1.60 0.58 -0.43
H -1.17 -1.72 0.33
H -1.38 -1.09 1.96
H 0.51 0.47 1.61
H 0.99 -1.22 1.43
H 0.98 -0.96 -1.09
H 1.21 1.95 -0.14
H 1.79 0.34 -2.95

15
NCC/C=C/S conformer 2, 0.010 eV
N 1.18 0.36 -1.51
C -0.08 -0.37 -1.67
C -1.03 -0.00 -0.54
C -0.50 -0.46 0.79
C -0.10 0.38 1.75
S 0.54 -0.17 3.29
H 1.83 0.10 -2.24
H 1.61 0.11 -0.63
H 0.04 -1.46 -1.70
H -0.52 -0.07 -2.62
H -1.17 1.08 -0.53
H -2.00 -0.47 -0.73
H -0.42 -1.53 0.95
H -0.17 1.45 1.61
H 0.79 1.04 3.79

15
NCC/C=C/S conformer 3, 0.010 eV
N 1.48 -1.45 -0.27
C 1.56 -0.05 -0.64
C 0.63 0.89 0.14
C -0.81 0.58 -0.09
C -1.62 0.09 0.85
S -3.31 -0.35 0.68
H 0.52 -1.77 -0.31
H 1.78 -1.58 0.69
H 2.59 0.28 -0.51
H 1.34 0.03 -1.71
H 0.86 0.82 1.20
H 0.84 1.92 -0.17
H -1.19 0.72 -1.10
H -1.26 -0.06 1.86
H -3.41 -0.08 -0.63

15
NCC/C=C/S conformer 4, 0.037 eV
N 0.40 -0.98 -1.88
C -0.69 -0.14 -1.39
C -0.17 0.85 -0.36
C 0.36 0.17 0.87
C -0.08 0.44 2.10
S 0.46 -0.30 3.60
H 1.03 -0.43 -2.45
H 0.04 -1.71 -2.48
H -1.43 -0.79 -0.93
H -1.20 0.42 -2.19
H 0.62 1.45 -0.82
H -0.97 1.54 -0.08
H 1.12 -0.59 0.71
H -0.85 1.19 2.27
H 1.36 -1.12 3.04

NCC/C=C\S

conformer	shape	relative energy (eV)
1	H7-N1-C2-C3 69°; N1-C2-C3-C4 -64°; C2-C3-C4-C5 95°; C4-C5-S6-H15 -25°	0.000
2	H7-N1-C2-C3 179°; N1-C2-C3-C4 65°; C2-C3-C4-C5 -104°; C4-C5-S6-H15 -157°	0.049
3	H7-N1-C2-C3 69°; N1-C2-C3-C4 -61°; C2-C3-C4-C5 -90°; C4-C5-S6-H15 -163°	0.063
4	H7-N1-C2-C3 52°; N1-C2-C3-C4 -63°; C2-C3-C4-C5 102°; C4-C5-S6-H15 -3°	0.066
5	H7-N1-C2-C3 -58°; N1-C2-C3-C4 178°; C2-C3-C4-C5 111°; C4-C5-S6-H15 179°	0.071

15
NCC/C=C\S conformer 1, 0.000 eV
N 1.57 -0.03 0.61
C 0.52 -1.00 0.93
C -0.58 -0.93 -0.12
C -1.29 0.40 -0.15
C -1.01 1.43 -0.95
S 0.26 1.55 -2.16
H 1.22 0.91 0.75
H 2.36 -0.15 1.24
H 0.08 -0.86 1.92
H 0.96 -2.00 0.90
H -1.31 -1.71 0.08
H -0.14 -1.13 -1.10
H -2.11 0.53 0.55
H -1.62 2.32 -0.90
H 1.09 0.65 -1.61

15
NCC/C=C\S conformer 2, 0.049 eV
N -1.62 -0.65 0.62
C -1.19 -0.83 -0.76
C -0.09 0.18 -1.10
C 1.15 -0.06 -0.30
C 1.55 0.65 0.76
S 0.65 2.00 1.44
H -2.35 -1.30 0.85
H -0.84 -0.84 1.25
H -2.05 -0.64 -1.41
H -0.83 -1.84 -0.99
H -0.47 1.18 -0.91
H 0.15 0.10 -2.16
H 1.77 -0.91 -0.59
H 2.46 0.38 1.28
H 1.71 2.58 2.02

15
NCC/C=C\S conformer 3, 0.063 eV
N 1.60 -1.55 -0.03
C 1.10 -0.46 -0.86
C 0.72 0.74 0.00
C -0.36 0.41 0.99
C -1.67 0.55 0.76
S -2.31 1.12 -0.78
H 0.84 -1.94 0.52
H 1.94 -2.30 -0.61
H 0.23 -0.74 -1.47
H 1.89 -0.17 -1.55
H 0.39 1.55 -0.64
H 1.61 1.07 0.54
H -0.06 0.01 1.95
H -2.40 0.28 1.51
H -3.53 1.41 -0.32

15
NCC/C=C\S conformer 4, 0.066 eV
N 0.85 -1.70 -0.15
C 1.47 -0.40 -0.31
C 0.64 0.80 0.18
C -0.63 0.95 -0.59
C -1.87 0.58 -0.22
S -2.42 -0.15 1.27
H -0.08 -1.70 -0.56
H 0.73 -1.92 0.83
H 1.69 -0.26 -1.37
H 2.42 -0.41 0.21
H 0.44 0.68 1.25
H 1.23 1.71 0.08
H -0.54 1.37 -1.58
H -2.69 0.74 -0.90
H -1.23 -0.28 1.86